# Conformers of CC(C)[C@]1(CCO)SCC[C@]2(N)CCN[C@]2(S)S1 (computed, gas phase, atoms numbered as in the SMILES, hydrogens last, ±0.1 kcal/mol)

conformer,shape,relative energy (kcal/mol)
1,C1-C2-C4-C5 177°; C2-C4-C5-C6 55°; C4-C5-C6-O7 164°; C5-C6-O7-H30 -63°; C10-C11-N12-H35 -81°,0.00
2,C1-C2-C4-C5 51°; C2-C4-C5-C6 173°; C4-C5-C6-O7 -92°; C5-C6-O7-H30 73°; C10-C11-N12-H35 179°,1.87
3,C1-C2-C4-C5 -47°; C2-C4-C5-C6 -55°; C4-C5-C6-O7 -82°; C5-C6-O7-H30 55°; C10-C11-N12-H35 178°,2.27
4,C1-C2-C4-C5 47°; C2-C4-C5-C6 67°; C4-C5-C6-O7 -70°; C5-C6-O7-H30 178°; C10-C11-N12-H35 -167°,2.71
5,C1-C2-C4-C5 -53°; C2-C4-C5-C6 -60°; C4-C5-C6-O7 89°; C5-C6-O7-H30 70°; C10-C11-N12-H35 -168°,3.65